Bond lengths and angles, computed (gas phase, atoms numbered as in the SMILES, hydrogens last):

**O=C(NCS)c1cncnc1**

bond,length (Å)
O1=C2,1.219
C2-N3,1.364
N3-C4,1.441
C4-S5,1.818
C2-C6,1.490
C6:C7,1.389
C7:N8,1.334
N8:C9,1.332
C9:N10,1.335
N10:C11,1.331
C11:C6,1.393
N3-H12,1.005
C4-H13,1.084
C4-H14,1.086
S5-H15,1.338
C7-H16,1.084
C9-H17,1.081
C11-H18,1.082

angle,value (degrees)
O1-C2-N3,122.3
O1-C2-C6,121.6
N3-C2-C6,116.1
C2-N3-C4,118.9
N3-C4-S5,114.9
C2-C6-C7,124.7
C2-C6-C11,119.0
C7-C6-C11,116.4
C6-C7-N8,122.4
C7-N8-C9,115.8
N8-C9-N10,127.3
C9-N10-C11,115.8
N10-C11-C6,122.3

**O=C(NCSc1ccc2csnc2n1)n1nnnc1F**

bond,length (Å)
O1=C2,1.203
C2-N3,1.342
N3-C4,1.434
C4-S5,1.814
S5-C6,1.756
C6:C7,1.438
C7:C8,1.359
C8:C9,1.423
C9:C10,1.384
C10:S11,1.685
S11:N12,1.627
N12:C13,1.333
C13:N14,1.366
C2-N15,1.439
N15:N16,1.360
N16:N17,1.282
N17:N18,1.368
N18:C19,1.296
C19-F20,1.293
N14:C6,1.306
C19:N15,1.348
C13:C9,1.432
N3-H21,1.011
C4-H22,1.085
C4-H23,1.086
C7-H24,1.080
C8-H25,1.081
C10-H26,1.078

angle,value (degrees)
O1-C2-N3,128.0
O1-C2-N15,120.1
N3-C2-N15,111.9
C2-N3-C4,119.8
N3-C4-S5,113.9
C4-S5-C6,99.0
S5-C6-C7,115.7
S5-C6-N14,119.2
C7-C6-N14,125.1
C6-C7-C8,119.4
C7-C8-C9,117.7
C8-C9-C10,131.8
C8-C9-C13,118.4
C10-C9-C13,109.8

**O=C(NCSc1ncsn1)[C@H]1CCC[C@H](O)CC1**

bond,length (Å)
O1=C2,1.218
C2-N3,1.368
N3-C4,1.428
C4-S5,1.825
S5-C6,1.747
C6:N7,1.375
N7:C8,1.310
C8:S9,1.697
S9:N10,1.644
C2-C11,1.518
C11-C12,1.542
C12-C13,1.529
C13-C14,1.527
C14-C15,1.520
C15-O16,1.427
C15-C17,1.520
C17-C18,1.528
N10:C6,1.317
C18-C11,1.529
N3-H19,1.006
C4-H20,1.085
C4-H21,1.086
C8-H22,1.079
C11-H23,1.094
C12-H24,1.092
C12-H25,1.093
C13-H26,1.092
C13-H27,1.091
C14-H28,1.094
C14-H29,1.094
C15-H30,1.097
O16-H31,0.959
C17-H32,1.093
C17-H33,1.090
C18-H34,1.091
C18-H35,1.091

angle,value (degrees)
O1-C2-N3,121.7
O1-C2-C11,123.4
N3-C2-C11,114.9
C2-N3-C4,120.0
N3-C4-S5,114.5
C4-S5-C6,99.3
S5-C6-N7,121.8
S5-C6-N10,119.0
N7-C6-N10,119.2
C6-N7-C8,107.8
N7-C8-S9,112.6
C8-S9-N10,92.8
S9-N10-C6,107.6
C2-C11-C12,107.4

**O=C(NCSc1ncsn1)[C@H]1CCC[C@@H](O)CC1**

bond,length (Å)
O1=C2,1.219
C2-N3,1.367
N3-C4,1.428
C4-S5,1.823
S5-C6,1.742
C6:N7,1.372
N7:C8,1.305
C8:S9,1.704
S9:N10,1.652
C2-C11,1.518
C11-C12,1.530
C12-C13,1.529
C13-C14,1.528
C14-C15,1.521
C15-O16,1.425
C15-C17,1.524
C17-C18,1.529
N10:C6,1.319
C18-C11,1.540
N3-H19,1.006
C4-H20,1.086
C4-H21,1.086
C8-H22,1.079
C11-H23,1.094
C12-H24,1.091
C12-H25,1.091
C13-H26,1.091
C13-H27,1.094
C14-H28,1.096
C14-H29,1.091
C15-H30,1.093
O16-H31,0.960
C17-H32,1.094
C17-H33,1.090
C18-H34,1.093
C18-H35,1.093

angle,value (degrees)
O1-C2-N3,121.9
O1-C2-C11,123.1
N3-C2-C11,115.0
C2-N3-C4,120.5
N3-C4-S5,114.3
C4-S5-C6,98.5
S5-C6-N7,117.3
S5-C6-N10,123.3
N7-C6-N10,119.4
C6-N7-C8,107.9
N7-C8-S9,112.9
C8-S9-N10,92.4
S9-N10-C6,107.4
C2-C11-C12,109.9

**O=C(NCc1cc[nH]c1)C1CCCCCC1**

bond,length (Å)
O1=C2,1.222
C2-N3,1.359
N3-C4,1.459
C4-C5,1.496
C5:C6,1.424
C6:C7,1.373
C7:N8,1.368
N8:C9,1.368
C2-C10,1.518
C10-C11,1.527
C11-C12,1.528
C12-C13,1.530
C13-C14,1.530
C14-C15,1.529
C15-C16,1.529
C9:C5,1.376
C16-C10,1.537
N3-H17,1.005
C4-H18,1.089
C4-H19,1.087
C6-H20,1.077
C7-H21,1.075
N8-H22,1.002
C9-H23,1.075
C10-H24,1.096
C11-H25,1.092
C11-H26,1.093
C12-H27,1.091
C12-H28,1.094
C13-H29,1.093
C13-H30,1.091
C14-H31,1.092
C14-H32,1.092
C15-H33,1.093
C15-H34,1.091
C16-H35,1.093
C16-H36,1.093

angle,value (degrees)
O1-C2-N3,122.1
O1-C2-C10,122.2
N3-C2-C10,115.6
C2-N3-C4,120.1
N3-C4-C5,113.1
C4-C5-C6,127.1
C4-C5-C9,125.8
C6-C5-C9,107.0
C5-C6-C7,107.6
C6-C7-N8,107.6
C7-N8-C9,110.0
N8-C9-C5,107.8
C2-C10-C11,109.3
C2-C10-C16,107.3

**O=C(NCc1cccs1)O[C@H]1CCCc2c(/C=N/O)cccc2O1**

bond,length (Å)
O1=C2,1.206
C2-N3,1.357
N3-C4,1.444
C4-C5,1.505
C5:C6,1.364
C6:C7,1.426
C7:C8,1.362
C8:S9,1.716
C2-O10,1.361
O10-C11,1.422
C11-C12,1.516
C12-C13,1.522
C13-C14,1.528
C14-C15,1.513
C15:C16,1.408
C16-C17,1.469
C17=N18,1.277
N18-O19,1.404
C16:C20,1.395
C20:C21,1.385
C21:C22,1.387
C22:C23,1.391
C23-O24,1.378
S9:C5,1.723
O24-C11,1.407
C23:C15,1.400
N3-H25,1.004
C4-H26,1.091
C4-H27,1.088
C6-H28,1.080
C7-H29,1.079
C8-H30,1.077
C11-H31,1.087
C12-H32,1.090
C12-H33,1.091
C13-H34,1.090
C13-H35,1.091
C14-H36,1.095
C14-H37,1.089
C17-H38,1.086
O19-H39,0.960
C20-H40,1.080
C21-H41,1.081
C22-H42,1.080

angle,value (degrees)
O1-C2-N3,124.9
O1-C2-O10,124.5
N3-C2-O10,110.6
C2-N3-C4,125.6
N3-C4-C5,113.5
C4-C5-C6,128.8
C4-C5-S9,120.1
C6-C5-S9,111.1
C5-C6-C7,112.7
C6-C7-C8,112.7
C7-C8-S9,111.4
C8-S9-C5,92.1
C2-O10-C11,115.3
O10-C11-C12,107.7